## Computed reaction energies (isolated molecules, 298.15 K, ±2 kJ/mol)

reaction	reaction enthalpy (kJ/mol)	Gibbs energy of reaction (kJ/mol)	log10 K
COC(=O)C=CCF + O → CO + O=C(O)C=CCF	21.3	16.5	-2.9
O=C(C1CC1)[N+](=O)[O-] + ClCl → O=C([N+](=O)[O-])C1(Cl)CC1 + Cl	-93.3	-90.4	15.8
C=C(C)CC(=N)O + C → C=CC + CCC(=N)O	27.0	17.9	-3.1
O=C(O)N1CC1 + CO → COC(=O)N1CC1 + O	-20.2	-14.8	2.6
O=NOc1ccccc1 + ClCl → O=NOc1ccc(Cl)cc1 + Cl	-120.1	-118.1	20.7
Brc1ncccn1 + Cl → Clc1ncccn1 + Br	0.5	0.5	-0.1
CCC(Cl)[N+](=O)[O-] + O → CCC(O)[N+](=O)[O-] + Cl	-12.4	-10.3	1.8
CN(C)c1c[nH]cn1 + O[N+](=O)[O-] → CN(C)c1c[nH]c([N+](=O)[O-])n1 + O	-116.4	-111.1	19.5
[N-]=[N+]=NC[N+](=O)[O-] + ClCl → [N-]=[N+]=NC(Cl)[N+](=O)[O-] + Cl	-106.0	-103.1	18.1
CC(=O)CO + CN → CN=C(C)CO + O	-6.8	-1.6	0.3
OCc1coc(CO)n1 + ClCl → OCc1nc(CO)c(Cl)o1 + Cl	-105.5	-103.8	18.2